Heats of reaction (computed, gas phase, 298.15 K, ±0.6 kcal/mol):

reaction                                                         type                                heat of reaction (kcal/mol)  ΔG (kcal/mol)  log10 K
CC(=S)OCC=O + O ⇌ CC(=S)OCC(O)O                                  hydration of the carbonyl group     -8.1                         3.0            -2.2
CC(C)(C)CN=CCCl + C ⇌ CC(C)(C)C + CN=CCCl                        exchange of groups with methane     4.5                          3.6            -2.6
CP(C)C1C(=O)NC(=O)C1CO + ClCl ⇌ CP(C)C1C(=O)NC(=O)C1C(O)Cl + Cl  chlorination of a saturated carbon  -34.9                        -33.7          24.7
CC(CCN)C(F)(F)F + C ⇌ CCC(F)(F)F + CCCN                          exchange of groups with methane     3.9                          1.4            -1.0
CS(=O)(=O)C1OC1C(F)F + ClCl ⇌ CS(=O)(=O)C1(Cl)OC1C(F)F + Cl      chlorination of a saturated carbon  -26.6                        -26.0          19.0
N#CCC(F)Cc1ccc(Cl)cc1 + C ⇌ CCc1ccc(Cl)cc1 + N#CCCF              exchange of groups with methane     8.4                          5.2            -3.8